**Bond lengths and angles of CC(C)(C)C(=O)/C=C\[C@H](O)[Si](C)(C)C (calculated, isolated molecules, atoms numbered as in the SMILES, hydrogens last)**

bond: length (Å)
C1-C2: 1.523
C2-C3: 1.534
C2-C4: 1.532
C2-C5: 1.529
C5=O6: 1.224
C5-C7: 1.475
C7=C8: 1.350
C8-C9: 1.481
C9-O10: 1.417
C9-Si11: 1.921
Si11-C12: 1.862
Si11-C13: 1.863
Si11-C14: 1.871

angle: value (degrees)
C1-C2-C3: 109.4
C1-C2-C4: 109.6
C1-C2-C5: 109.5
C3-C2-C4: 110.0
C3-C2-C5: 109.0
C4-C2-C5: 109.4
C2-C5-O6: 120.0
C2-C5-C7: 116.8
O6-C5-C7: 123.1
C5-C7-C8: 128.4
C7-C8-C9: 132.6
C8-C9-O10: 117.7
C8-C9-Si11: 110.0
O10-C9-Si11: 109.9